Computed bonds broken and formed (gas phase, 298.15 K, bond dissociation enthalpies in kJ/mol, ±3 kJ/mol)

N#Cc1ccc(-c2cccs2)cc1 + CCl → C + N#Cc1ccc(-c2cccs2)cc1Cl
Broken: H-C in N#Cc1ccc(-c2cccs2)cc1 478.9, C-Cl in CCl 349.7
Formed: H-C in C 438.0, C-Cl in N#Cc1ccc(-c2cccs2)cc1Cl 403.8
ΔH = 828.6 - 841.8 = -13.2 kJ/mol